**Computed reaction enthalpies from bond strengths (isolated molecules, 298.15 K, bond dissociation enthalpies in kcal/mol, ±0.5 kcal/mol)**

N#CC(N)(CF)CF + S -> FCS + N#CC(N)CF
Broken: C-C in N#CC(N)(CF)CF 73.4, S-H in S 90.9
Formed: C-S in FCS 75.8, C-H in N#CC(N)CF 82.4
ΔH = 164.3 - 158.2 = 6.1 kcal/mol